A distorted molecule: computed positions (Å) and forces (eV/Å, ±0.009); atoms in the order of the SMILES, hydrogens last

**C[S@@](=O)/C(=C\c1cccs1)C1CC1**

Energy above the relaxed shape: 4.338 eV

{"atoms": ["C", "S", "O", "C", "C", "C", "C", "C", "C", "S", "C", "C", "C", "H", "H", "H", "H", "H", "H", "H", "H", "H", "H", "H", "H"],
 "positions": [[-0.245, -1.816, -1.752], [-1.667, -0.919, -1.136], [-2.742, -1.584, -0.563], [-0.714, -0.413, 0.463], [0.105, 0.71, 0.517], [0.278, 1.826, -0.539], [0.929, 2.932, -0.174], [1.038, 3.792, -1.177], [0.393, 3.383, -2.295], [-0.363, 1.873, -2.098], [-0.718, -1.485, 1.499], [0.401, -2.292, 1.557], [-0.004, -1.389, 2.708], [-0.795, -2.252, -2.688], [0.416, -1.259, -1.956], [-0.127, -2.749, -1.084], [0.507, 0.916, 1.503], [1.338, 3.111, 0.903], [1.582, 4.872, -1.242], [0.209, 3.864, -3.258], [-1.659, -1.939, 1.539], [0.162, -3.478, 1.86], [1.307, -2.444, 0.941], [0.778, -0.679, 2.813], [-0.378, -1.893, 3.577]],
 "forces": [[-11.815, -11.372, 1.8], [5.272, 5.768, 0.521], [-4.46, -4.23, 1.547], [1.539, 2.044, -1.51], [-2.237, -0.494, -1.484], [-1.34, -4.417, 3.43], [1.875, -0.305, 5.29], [1.848, 6.427, -3.557], [-0.802, 0.287, -2.047], [0.215, -0.066, -0.177], [-3.72, 3.299, -3.663], [2.31, -8.238, 1.526], [2.679, -0.326, 1.51], [1.579, 0.585, 1.051], [9.217, 7.423, -2.478], [0.608, 1.676, -0.942], [0.385, 0.223, -0.234], [-0.751, -0.542, -2.238], [-1.324, -2.858, 0.63], [0.426, 0.12, 0.543], [-1.274, -0.732, 0.089], [0.346, 2.989, -0.88], [-0.542, 1.562, 0.492], [-0.064, 1.026, 0.554], [0.034, 0.151, 0.227]]}